Computed electron affinities of radicals (gas phase, 298.15 K, ±2 kJ/mol)

radical,anion,electron affinity (kJ/mol)
CO[C]1C(=O)OCC1C=O,CO[C-]1C(=O)OCC1C=O,174
CO[C]1C(=O)OCC1C#N,CO[C-]1C(=O)OCC1C#N,197
COC(=O)C1COC(=O)[C]1CN,COC(=O)C1COC(=O)[C-]1CN,203
COC(=O)[C]1COC(=O)C1CN,COC(=O)[C-]1COC(=O)C1CN,219
COC1[C](C#N)COC1=O,COC1C(=O)OC[C-]1C#N,235
COC1[C](C=O)COC1=O,COC1C(=O)OC[C-]1C=O,257